**Isomers, calculated (isolated molecules, 298.15 K, ±0.2 kcal/mol)**

C19H26N4S

isomer                                            enthalpy above the lowest of these (kcal/mol)
CC(C)[C@@]12CCCN[C@H]1CC[C@H]2CSc1ccc2cnnnc2c1    6.5
CC(C)[C@@]12CCCN[C@H]1CC[C@@H]2CSc1ccc2cnnnc2c1   6.0
CC(C)[C@@]12CCCN[C@@H]1CC[C@@H]2CSc1ccc2cnnnc2c1  2.4
CC(C)[C@@]12CCCN[C@@H]1CC[C@H]2CSc1ccc2cnnnc2c1   0.0

C10H23N3OSi

isomer                                    enthalpy above the lowest of these (kcal/mol)
C[Si](C)(C)N(/C=N\O)C[C@H]1C[C@H](CN)C1   2.2
C[Si](C)(C)N(/C=N\O)C[C@H]1C[C@@H](CN)C1  1.8
C[Si](C)(C)N(/C=N/O)C[C@H]1C[C@H](CN)C1   0.6
C[Si](C)(C)N(/C=N/O)C[C@H]1C[C@@H](CN)C1  0.0

C6H12ClFNPS

isomer                          enthalpy above the lowest of these (kcal/mol)
CP(C)[C@@]1(F)CS[C@](N)(Cl)C1   1.1
CP(C)[C@@]1(F)CS[C@@](N)(Cl)C1  0.0